Calculated heats of reaction (gas phase, 298.15 K, machine-learned potential, ±0.6 kcal/mol)

| reaction | ΔH (kcal/mol) | ΔG (kcal/mol) |
| --- | --- | --- |
| ClC1CCCC(Br)O1 + Cl → BrC1CCCCO1 + ClCl | 30.2 | 29.6 |
| NC1CCCCO1 + Br → BrC1CCCCO1 + N | -1.1 | -1.7 |
| CN(C)C1CCOCS1=O + O → CN(C)C1CCOCS1 + OO | 49.2 | 48.1 |
| CN(C)C1(Cl)CCOCS1 + Cl → CN(C)C1CCOCS1 + ClCl | 32.9 | 31.9 |
| Sc1csc(CCCl)n1 + Cl → CCc1nc(S)cs1 + ClCl | 28.1 | 27.3 |
| CC + Cc1nc(S)cs1 → CCc1nc(S)cs1 + C | -2.8 | -1.5 |
| C=CC + C=CNCN → C=CNC(N)C=C + C | -5.0 | -2.7 |
| C=CNC(N)CC → C=CNC(N)C=C + [H][H] | 30.8 | 22.3 |
| NC(Cl)c1ncccc1S + Cl → NCc1ncccc1S + ClCl | 34.2 | 33.7 |
| CN + Cc1ncccc1S → NCc1ncccc1S + C | -6.0 | -3.2 |
| CC1CCN(C)C1 + FCF → CN1CCC(C(F)F)C1 + C | -10.4 | -8.7 |
| FC(F)C1CCN(CCl)C1 + Cl → CN1CCC(C(F)F)C1 + ClCl | 33.3 | 33.0 |